# Isomers (computed, gas phase, 298.15 K)

## C10H15BO2 (±2 kJ/mol)

isomer	ΔH relative to the lowest isomer listed (kJ/mol)
COc1ccc(BCCCO)cc1	428.2
C#CC[C@H](C=C)C[C@H](C=C)B(O)O	319.2
Cc1c(B(O)O)cccc1C(C)C	12.8
CC(C)Cc1cccc(B(O)O)c1	1.1
CC(C)c1cccc(CB(O)O)c1	0.0

## C13H20F2N2O4S (±4 kJ/mol)

isomer	ΔH relative to the lowest isomer listed (kJ/mol)
CN(C)[C@H](O)CCOc1ccc(S(C)(=O)=O)c(C(N)(F)F)c1	157.3
CC(=O)NC(=O)[C@H]1CC[C@]2(O)CS[C@H](OCC(F)F)N[C@H]2C1	0.0

## C8H11NO (±1.9 kJ/mol)

isomer	ΔH relative to the lowest isomer listed (kJ/mol)
C#CCCC(=C=O)N(C)C	322.0
C#CN[C@]1(C=C)CCOC1	302.9
C#CCC(=O)/C=C/CCN	236.6
N#C/C=C(\CCO)C1CC1	157.1
Nc1ccc(C2CCC2)o1	119.9
CC(C)c1cncc(O)c1	0.0

## C11H12OS (±1 kJ/mol)

isomer	ΔH relative to the lowest isomer listed (kJ/mol)
C#CC[C@H](c1ccccc1)[S@](C)=O	1.2
C#CC[C@H](c1ccccc1)[S@@](C)=O	0.0

## C6H6F3NO4 (±3 kJ/mol)

isomer	ΔH relative to the lowest isomer listed (kJ/mol)
C=C[C@H](O/C=C\OC(F)(F)F)[N+](=O)[O-]	474.8
CC(=O)OC[C@](O)(C#N)OC(F)(F)F	58.3
CC(=O)O/C=N/C(=O)COC(F)(F)F	55.1
CC(=O)O[C@](O)(C#N)COC(F)(F)F	55.0
COC(=O)CC(=O)/N=C/OC(F)(F)F	54.4
CC(=O)OCC(=O)/N=C/OC(F)(F)F	45.2
NC(=O)/C=C/C(=O)OCOC(F)(F)F	19.1
NC(=O)[C@H](O)/C=C\C(=O)OC(F)(F)F	0.0

## C6H7NO5 (±0.9 kJ/mol)

isomer	ΔH relative to the lowest isomer listed (kJ/mol)
NC(=O)[C@H]1COC(=O)[C@H]1C(=O)O	15.6
NC(=O)[C@H]1COC(=O)[C@@H]1C(=O)O	0.0

## C13H25NO4S3 (±4 kJ/mol)

isomer	ΔH relative to the lowest isomer listed (kJ/mol)
CS[C@H]1SC[C@H](S(N)(=O)=O)[C@@H]1O[C@H]1CCCC[C@H]1CCO	24.2
CC[C@H]1CCCC[C@@H]2[C@H]1S[C@@H](S(C)(=O)=O)C[C@@H]2S(N)(=O)=O	0.0

## C9H15F2N3O3S (±1.2 kJ/mol)

isomer	ΔH relative to the lowest isomer listed (kJ/mol)
NC(=O)[C@]12C[C@H](F)[C@@H](O)[C@@]1(F)C[C@H](NO)S[C@@H]2N	14.8
NC(=O)[C@]12C[C@H](F)[C@@H](O)[C@]1(F)C[C@H](NO)S[C@@H]2N	9.6
NC(=O)[C@]12C[C@@H](F)[C@H](O)[C@@]1(F)C[C@H](NO)S[C@H]2N	2.5
NC(=O)[C@]12C[C@@H](F)[C@H](O)[C@@]1(F)C[C@H](NO)S[C@@H]2N	0.0